# Bond dissociation enthalpy by substituent (computed, isolated molecules, 298.15 K, from a machine-learned potential, ±0.5 kcal/mol)

substituent,molecule,product,bond dissociation enthalpy (kcal/mol)
hydroxymethyl,O=C1CC(CO)CN1C1CC1,O=C1[CH]C(CO)CN1C1CC1 + [H],95.9
carboxy,O=C(O)C1CC(=O)N(C2CC2)C1,O=C(O)C1[CH]C(=O)N(C2CC2)C1 + [H],95.9
methyl,CC1CC(=O)N(C2CC2)C1,CC1[CH]C(=O)N(C2CC2)C1 + [H],95.5
bromo,O=C1CC(Br)CN1C1CC1,O=C1[CH]C(Br)CN1C1CC1 + [H],94.0
dimethylamino,CN(C)C1CC(=O)N(C2CC2)C1,CN(C)C1[CH]C(=O)N(C2CC2)C1 + [H],96.8
ethynyl,C#CC1CC(=O)N(C2CC2)C1,C#CC1[CH]C(=O)N(C2CC2)C1 + [H],96.7
methylthio,CSC1CC(=O)N(C2CC2)C1,CSC1[CH]C(=O)N(C2CC2)C1 + [H],93.9
acetamido,CC(=O)NC1CC(=O)N(C2CC2)C1,CC(=O)NC1[CH]C(=O)N(C2CC2)C1 + [H],96.8

substituent,molecule,product,bond dissociation enthalpy (kcal/mol)
2-hydroxyethyl,CC(C#N)CCO,[CH3] + N#C[CH]CCO,82.9
ethyl,CCC(C)C#N,CC[CH]C#N + [CH3],82.1
methylthio,CSC(C)C#N,CS[CH]C#N + [CH3],74.1
cyano,CC(C#N)C#N,[CH3] + N#C[CH]C#N,78.1
2-furyl,CC(C#N)c1ccco1,[CH3] + N#C[CH]c1ccco1,67.9
phenyl,CC(C#N)c1ccccc1,[CH3] + N#C[CH]c1ccccc1,71.6
dihydroxyboryl,CC(C#N)B(O)O,[CH3] + N#C[CH]B(O)O,78.7
formyl,CC(C#N)C=O,[CH3] + N#C[CH]C=O,78.1

substituent,molecule,product,bond dissociation enthalpy (kcal/mol)
acetyl,CC(=O)c1cc2cccc(C(C)=O)c2[nH]1,CC(=O)c1cc2c[c]cc(C(C)=O)c2[nH]1 + [H],113.4
trifluoromethyl,CC(=O)c1cc2cccc(C(F)(F)F)c2[nH]1,CC(=O)c1cc2c[c]cc(C(F)(F)F)c2[nH]1 + [H],113.9
vinyl,C=Cc1cccc2cc(C(C)=O)[nH]c12,C=Cc1c[c]cc2cc(C(C)=O)[nH]c12 + [H],113.2
carboxy,CC(=O)c1cc2cccc(C(=O)O)c2[nH]1,CC(=O)c1cc2c[c]cc(C(=O)O)c2[nH]1 + [H],113.6
aminomethyl,CC(=O)c1cc2cccc(CN)c2[nH]1,CC(=O)c1cc2c[c]cc(CN)c2[nH]1 + [H],113.1
cyano,CC(=O)c1cc2cccc(C#N)c2[nH]1,CC(=O)c1cc2c[c]cc(C#N)c2[nH]1 + [H],113.8
methoxy,COc1cccc2cc(C(C)=O)[nH]c12,COc1c[c]cc2cc(C(C)=O)[nH]c12 + [H],112.9
chloro,CC(=O)c1cc2cccc(Cl)c2[nH]1,CC(=O)c1cc2c[c]cc(Cl)c2[nH]1 + [H],113.4